Enthalpies of isomers (calculated, gas phase, 298.15 K)

C13H20N2OS (±0.3 kcal/mol)

isomer,ΔH relative to the lowest isomer listed (kcal/mol)
CN[C@H]1CCCC[C@]1(C=O)CNc1cccs1,0.0
CN[C@H]1CCCC[C@@]1(C=O)CNc1cccs1,0.8

C6H10N6O7 (±0.3 kcal/mol)

isomer,ΔH relative to the lowest isomer listed (kcal/mol)
NC(=O)c1nnc(O[C@](N)(O)N(CO)O/C=N/O)o1,0.0
NC(=O)c1nnc(O[C@](N)(O)N(CO)O/C=N\O)o1,0.5

C9H8F4O2 (±0.7 kcal/mol)

isomer,ΔH relative to the lowest isomer listed (kcal/mol)
OC(O)(F)Cc1ccc(C(F)(F)F)cc1,0.0
OC[C@H](OC(F)(F)F)c1ccccc1F,22.4
F[C@H](COC(F)(F)F)Oc1ccccc1,25.1
FCCOc1ccc(OC(F)(F)F)cc1,34.0

C19H31N3O (±1 kcal/mol)

isomer,ΔH relative to the lowest isomer listed (kcal/mol)
C[C@H]([C@H]1CC[C@@H]2CCC[C@@]23CCCCC[C@@H]13)n1cnnc1CO,0.0
NC(=O)[C@H]1CC[C@H]2C[C@H](/N=C/[C@H]3CCN[C@@H]4CC[C@@H]4C3)C[C@@H]2C1,6.6
c1ncc(OC[C@H]2CCC[C@H]3CC[C@H]4NCCC[C@@H]4[C@@H]3CC2)[nH]1,8.2
OC[C@]12CCCNCC[C@H]1CN[C@H](CCCc1ccccn1)C2,9.0
CC[C@H]1CCC[C@H]2NCCC[C@@H](COc3cnccn3)[C@@H]2CC1,14.1
C[C@H]1CCNC[C@H]1C[C@H](/C=C/N1CCCCCC1)c1cocn1,26.1